Conformers, calculated (gas phase, atoms numbered as in the SMILES, hydrogens last, ±0.1 kcal/mol):

O=C(O)[C@H]1c2cnccc2C[C@@H](Cl)N[C@@H]1C(F)F

conformer,shape,ΔE (kcal/mol)
1,O1-C2-O3-H19 1°; O1-C2-C4-C5 -97°; N14-C15-C16-F17 -180°,0.00
2,O1-C2-O3-H19 2°; O1-C2-C4-C5 -100°; N14-C15-C16-F17 -58°,0.32
3,O1-C2-O3-H19 0°; O1-C2-C4-C5 94°; N14-C15-C16-F17 -57°,1.33
4,O1-C2-O3-H19 -2°; O1-C2-C4-C5 -5°; N14-C15-C16-F17 53°,2.14
5,O1-C2-O3-H19 0°; O1-C2-C4-C5 178°; N14-C15-C16-F17 170°,3.50

CS[C@H]1C[C@H](O)C[C@@](Oc2cnc3c(n2)CCCC3)(SC)C1

conformer,shape,ΔE (kcal/mol)
1,C1-S2-C3-C4 -179°; C4-C5-O6-H30 170°; C7-C8-O9-C10 177°; C8-O9-C10-C11 -167°; C7-C8-S20-C21 -77°; S2 on C3 axial; O6 on C5 equatorial; O9 on C8 equatorial; S20 on C8 axial,0.00
2,C1-S2-C3-C4 81°; C4-C5-O6-H30 62°; C7-C8-O9-C10 67°; C8-O9-C10-C11 174°; C7-C8-S20-C21 -21°; S2 on C3 axial; O6 on C5 equatorial; O9 on C8 equatorial; S20 on C8 axial,0.31
3,C1-S2-C3-C4 173°; C4-C5-O6-H30 64°; C7-C8-O9-C10 -64°; C8-O9-C10-C11 175°; C7-C8-S20-C21 -55°,1.41
4,C1-S2-C3-C4 169°; C4-C5-O6-H30 -179°; C7-C8-O9-C10 -67°; C8-O9-C10-C11 180°; C7-C8-S20-C21 -56°,1.78
5,C1-S2-C3-C4 153°; C4-C5-O6-H30 66°; C7-C8-O9-C10 166°; C8-O9-C10-C11 -110°; C7-C8-S20-C21 162°; S2 on C3 axial; O6 on C5 equatorial; O9 on C8 equatorial; S20 on C8 axial,2.11

C[C@H](CC#N)c1nnn[nH]1

conformer,shape,ΔE (kcal/mol)
1,C1-C2-C3-C4 -62°; C1-C2-C6-N7 -112°,0.00
2,C1-C2-C3-C4 174°; C1-C2-C6-N7 2°,0.10
3,C1-C2-C3-C4 61°; C1-C2-C6-N7 100°,1.42